A distorted molecule: calculated positions (Å) and forces (eV/Å, ±0.009); atoms in the order of the SMILES, hydrogens last

C/C(O)=C\C(=O)C[SiH3]

Energy above the relaxed shape: 0.920 eV

atom x y z Fx Fy Fz
C1 -0.080 -2.714 -0.756 1.603 3.391 -2.792
C2 -0.537 -1.715 0.245 -2.271 -6.322 0.069
O3 -1.530 -2.453 0.929 0.794 1.350 -0.413
C4 -0.162 -0.533 0.576 0.500 1.230 -0.129
C5 0.835 0.246 -0.062 0.408 2.359 0.673
O6 1.541 -0.116 -0.952 1.251 -0.785 -1.664
C7 0.976 1.683 0.469 1.748 -0.539 0.471
Si8 -0.116 2.920 -0.313 -1.709 -1.444 -1.139
H9 -0.934 -2.928 -1.457 1.059 -0.118 0.798
H10 0.761 -2.129 -1.296 -1.413 -1.218 0.163
H11 0.423 -3.551 -0.348 -0.191 -0.959 0.659
H12 -1.845 -1.924 1.653 -0.387 0.313 0.578
H13 -0.698 -0.077 1.315 -1.257 1.249 2.003
H14 2.036 2.012 0.307 -0.802 -0.411 -0.002
H15 0.830 1.687 1.553 -0.171 0.076 -0.040
H16 -1.525 2.509 0.012 0.280 0.093 -0.188
H17 0.028 2.935 -1.792 0.088 0.002 0.235
H18 0.016 4.201 0.206 0.469 1.733 0.718